## Bond lengths and angles of CCc1cccc(/C=C\COC(C)=O)c1, computed (gas phase, atoms numbered as in the SMILES, hydrogens last)

bond,length (Å)
C1-C2,1.528
C2-C3,1.505
C3:C4,1.392
C4:C5,1.393
C5:C6,1.386
C6:C7,1.400
C7-C8,1.471
C8=C9,1.341
C9-C10,1.495
C10-O11,1.449
O11-C12,1.346
C12-C13,1.500
C12=O14,1.204
C7:C15,1.396
C15:C3,1.396
C1-H16,1.089
C1-H17,1.090
C1-H18,1.090
C2-H19,1.091
C2-H20,1.092
C4-H21,1.082
C5-H22,1.081
C6-H23,1.082
C8-H24,1.085
C9-H25,1.081
C10-H26,1.087
C10-H27,1.086
C13-H28,1.089
C13-H29,1.084
C13-H30,1.086
C15-H31,1.083

angle,value (degrees)
C1-C2-C3,112.2
C2-C3-C4,121.5
C2-C3-C15,119.8
C4-C3-C15,118.7
C3-C4-C5,120.5
C4-C5-C6,120.2
C5-C6-C7,120.4
C6-C7-C8,119.1
C6-C7-C15,118.7
C8-C7-C15,122.2
C7-C8-C9,127.2
C8-C9-C10,125.0
C9-C10-O11,112.6
C10-O11-C12,115.0